# Conformers (computed, isolated molecules, atoms numbered as in the SMILES, hydrogens last, from a machine-learned potential, ±0.1 kcal/mol)

## CCCC(=O)OCC(=O)OC

conformer	shape	energy above the lowest (kcal/mol)
1	C1-C2-C3-C4 -68°; C2-C3-C4-O5 -33°; C3-C4-O6-C7 -177°; C4-O6-C7-C8 73°; O6-C7-C8-O9 5°	0.00
2	C1-C2-C3-C4 -69°; C2-C3-C4-O5 -19°; C3-C4-O6-C7 -178°; C4-O6-C7-C8 72°; O6-C7-C8-O9 7°	0.04
3	C1-C2-C3-C4 69°; C2-C3-C4-O5 16°; C3-C4-O6-C7 -174°; C4-O6-C7-C8 71°; O6-C7-C8-O9 7°	0.05
4	C1-C2-C3-C4 -179°; C2-C3-C4-O5 0°; C3-C4-O6-C7 176°; C4-O6-C7-C8 -72°; O6-C7-C8-O9 -8°	0.22
5	C1-C2-C3-C4 -68°; C2-C3-C4-O5 -25°; C3-C4-O6-C7 180°; C4-O6-C7-C8 69°; O6-C7-C8-O9 -169°	0.69

## C#CCCON=O

conformer	shape	energy above the lowest (kcal/mol)
1	C2-C3-C4-O5 176°; C3-C4-O5-N6 92°; C4-O5-N6-O7 -178°	0.00
2	C2-C3-C4-O5 67°; C3-C4-O5-N6 -106°; C4-O5-N6-O7 177°	0.17
3	C2-C3-C4-O5 -180°; C3-C4-O5-N6 178°; C4-O5-N6-O7 180°	0.80
4	C2-C3-C4-O5 62°; C3-C4-O5-N6 91°; C4-O5-N6-O7 -178°	0.90

## COC(=O)[C@@H]1CCC[C@@H](CO)O1

conformer	shape	energy above the lowest (kcal/mol)
1	C1-O2-C3-O4 2°; O2-C3-C5-C6 177°; C8-C9-C10-O11 175°; C9-C10-O11-H26 -36°; C3 on C5 equatorial; C10 on C9 axial; hydrogen bond O11-H···O12 2.18 Å	0.00
2	C1-O2-C3-O4 0°; O2-C3-C5-C6 -62°; C8-C9-C10-O11 -173°; C9-C10-O11-H26 -37°	0.43
3	C1-O2-C3-O4 0°; O2-C3-C5-C6 140°; C8-C9-C10-O11 -176°; C9-C10-O11-H26 -43°; hydrogen bond O11-H···O12 2.29 Å	0.82
4	C1-O2-C3-O4 -1°; O2-C3-C5-C6 -77°; C8-C9-C10-O11 62°; C9-C10-O11-H26 54°	0.95
5	C1-O2-C3-O4 -1°; O2-C3-C5-C6 102°; C8-C9-C10-O11 62°; C9-C10-O11-H26 54°	1.62